**Calculated bonds broken and formed (isolated molecules, 298.15 K, bond dissociation enthalpies in kJ/mol, ±3 kJ/mol)**

COCC(C)c1cccc(NC(C)=O)n1 + hydrogen, [H][H] → methanol, CO + CC(=O)Nc1cccc(C(C)C)n1: ΔH -67 kJ/mol
  broken: O-C in COCC(C)c1cccc(NC(C)=O)n1 363, H-H in hydrogen, [H][H] 435
  formed: O-H in methanol, CO 438, C-H in CC(=O)Nc1cccc(C(C)C)n1 427